# Enthalpies of isomers, calculated (isolated molecules, 298.15 K)

## C17H21N3O3S (±0.3 kcal/mol)

isomer                                                       relative enthalpy (kcal/mol)
Nc1cccc([N+](=O)[O-])c1C#C[C@@H]1CC[C@H](NC[C@H]2CCOC2)S1    0.0
Nc1cccc([N+](=O)[O-])c1C#C[C@@H]1CC[C@H](NC[C@@H]2CCOC2)S1   1.9
Nc1cccc([N+](=O)[O-])c1C#C[C@@H]1CC[C@@H](NC[C@H]2CCOC2)S1   2.8
Nc1cccc([N+](=O)[O-])c1C#C[C@@H]1CC[C@@H](NC[C@@H]2CCOC2)S1  4.2

## C12H13ClO4 (±0.7 kcal/mol)

isomer                               relative enthalpy (kcal/mol)
COC(=O)C[C@@H](OC(C)=O)c1ccc(Cl)cc1  0.0
COC(=O)[C@@H](Cc1ccc(Cl)cc1)OC(C)=O  1.3
CC(=O)CCOC(=O)OCc1ccc(Cl)cc1         8.7

## C13H13F3 (±0.3 kcal/mol)

isomer                               relative enthalpy (kcal/mol)
Fc1ccc([C@@H]2C=CCC[C@H]2C(F)F)cc1   0.0
Fc1ccc([C@@H]2C=CCC[C@@H]2C(F)F)cc1  0.5